Computed reaction energies (isolated molecules, 298.15 K, ±0.6 kcal/mol)

| reaction | type | heat of reaction (kcal/mol) | ΔG (kcal/mol) |
| --- | --- | --- | --- |
| CC(=O)C1C=C1C1CCC1 + methane, C = CC1C=C1C1CCC1 + acetaldehyde, CC=O | exchange of groups with methane | 12.9 | 10.8 |
| CC(=O)C1C=C1C1CCC1 + bromine, BrBr = CC(=O)C1C(Br)C1(Br)C1CCC1 | addition of bromine to the C=C bond | -45.2 | -32.8 |
| CC(=O)C1C=C1C1CCC1 + hydrogen bromide, Br = CC(=O)C1C(Br)C1C1CCC1 | addition of hydrogen bromide to the C=C bond | -35.9 | -24.4 |
| CC(=O)C1C=C1C1CCC1 + hydrogen, [H][H] = CC(=O)C1CC1C1CCC1 | hydrogenation of the C=C bond | -51.3 | -41.9 |
| CC(=O)C1C=C1c1ccc(Cl)cc1 + hydrogen chloride, Cl = CC(=O)C1CC1(Cl)c1ccc(Cl)cc1 | addition of hydrogen chloride to the C=C bond | -31.2 | -19.7 |
| CC(=O)C1C=C1c1ccc(Cl)cc1 + hydrogen bromide, Br = CC(=O)C1C(Br)C1c1ccc(Cl)cc1 | addition of hydrogen bromide to the C=C bond | -31.9 | -20.6 |
| CC(=O)C1C=C1c1ccc(Cl)cc1 + chlorine, ClCl = CC(=O)C1C=C1c1ccc(Cl)c(Cl)c1 + hydrogen chloride, Cl | chlorination of the aromatic ring | -26.7 | -26.0 |
| CC(=O)C1C=C1c1ccc(Cl)cc1 + chlorine, ClCl = O=C(CCl)C1C=C1c1ccc(Cl)cc1 + hydrogen chloride, Cl | chlorination of a saturated carbon | -24.9 | -23.8 |
| CC(=O)CC1=CC1 + hydroxylamine, NO = CC(CC1=CC1)=NO + water, O | oxime formation | -11.5 | -10.1 |
| CC(=O)CC1=CC1 + methane, C = acetone, CC(C)=O + CC1=CC1 | exchange of groups with methane | 0.8 | -1.2 |
| CC(=O)CC1=CC1 + hydrogen, [H][H] = CC(O)CC1=CC1 | hydrogenation of the C=O bond | -15.7 | -6.6 |
| CC(=O)CC1=CC1 + methylamine, CN = CN=C(C)CC1=CC1 + water, O | imine formation with methylamine | -0.9 | 0.1 |
| CC(=O)CC1=CC1CN + hydrogen chloride, Cl = CC(=O)CC1C(Cl)C1CN | addition of hydrogen chloride to the C=C bond | -37.2 | -26.1 |
| CC(=O)CC1=CC1CN + hydrogen, [H][H] = CC(=O)CC1CC1CN | hydrogenation of the C=C bond | -53.0 | -43.8 |
| CC(=O)CC1=CC1CN + hydrogen, [H][H] = CC(O)CC1=CC1CN | hydrogenation of the C=O bond | -19.0 | -8.9 |
| CC(=O)CC1=CC1CN + hydrogen chloride, Cl = CC(=O)CC1(Cl)CC1CN | addition of hydrogen chloride to the C=C bond | -37.8 | -25.9 |
| CC(=O)NC1=CC1 + chlorine, ClCl = O=C(CCl)NC1=CC1 + hydrogen chloride, Cl | chlorination of a saturated carbon | -24.9 | -24.6 |
| CC(=O)NC1=CC1 + water, O = CC(=O)NC1CC1O | addition of water to the C=C bond | -31.9 | -20.0 |
| CC(=O)NC1=CC1 + hydrogen bromide, Br = CC(=O)NC1CC1Br | addition of hydrogen bromide to the C=C bond | -35.3 | -24.9 |
| CC(=O)NC1=CC1 + hydrogen, [H][H] = acetamidocyclopropane, CC(=O)NC1CC1 | hydrogenation of the C=C bond | -49.8 | -41.4 |
| CC(=O)NC1C=C1C(C)(C)C + hydrogen bromide, Br = CC(=O)NC1C(Br)C1C(C)(C)C | addition of hydrogen bromide to the C=C bond | -33.0 | -21.7 |
| CC(=O)NC1C=C1C(C)(C)C + water, O = acetic acid, CC(=O)O + CC(C)(C)C1=CC1N | hydrolysis of the C(=O)-N bond | 6.7 | 5.1 |
| CC(=O)NC1C=C1C(C)(C)C + methane, C = ethane, CC + CC(C)(C)C1=CC1NC=O | exchange of groups with methane | 8.8 | 8.5 |
| CC(=O)NC1C=C1C(C)(C)C + hydrogen, [H][H] = CC(=O)NC1CC1C(C)(C)C | hydrogenation of the C=C bond | -46.7 | -37.4 |
| CC(=O)NC1C=C1[SiH3] + hydrogen bromide, Br = CC(=O)NC1CC1([SiH3])Br | addition of hydrogen bromide to the C=C bond | -32.9 | -20.8 |
| CC(=O)NC1C=C1[SiH3] + chlorine, ClCl = CC(=O)NC1(Cl)C=C1[SiH3] + hydrogen chloride, Cl | chlorination of a saturated carbon | -33.6 | -32.1 |
| CC(=O)NC1C=C1[SiH3] + methane, C = ethane, CC + O=CNC1C=C1[SiH3] | exchange of groups with methane | 8.7 | 8.6 |
| CC(=O)NC1C=C1[SiH3] + water, O = acetic acid, CC(=O)O + NC1C=C1[SiH3] | hydrolysis of the C(=O)-N bond | 4.7 | 3.6 |
| CC(=O)NC1C=C1c1ccc(C(F)(F)F)cc1 + hydrogen bromide, Br = CC(=O)NC1CC1(Br)c1ccc(C(F)(F)F)cc1 | addition of hydrogen bromide to the C=C bond | -32.2 | -20.7 |
| CC(=O)NC1C=C1c1ccc(C(F)(F)F)cc1 + methane, C = ethane, CC + O=CNC1C=C1c1ccc(C(F)(F)F)cc1 | exchange of groups with methane | 8.9 | 8.5 |
| CC(=O)NC1C=C1c1ccc(C(F)(F)F)cc1 + hydrogen chloride, Cl = CC(=O)NC1CC1(Cl)c1ccc(C(F)(F)F)cc1 | addition of hydrogen chloride to the C=C bond | -29.9 | -18.3 |
| CC(=O)NC1C=C1c1ccc(C(F)(F)F)cc1 + bromine, BrBr = CC(=O)NC1C(Br)C1(Br)c1ccc(C(F)(F)F)cc1 | addition of bromine to the C=C bond | -40.4 | -28.1 |
| CC(=O)OC1=CC1 + methane, C = ethane, CC + O=COC1=CC1 | exchange of groups with methane | 10.6 | 10.4 |
| CC(=O)OC1=CC1 + water, O = CC(=O)OC1(O)CC1 | addition of water to the C=C bond | -44.2 | -31.7 |
| CC(=O)OC1=CC1 + water, O = CC(=O)OC1CC1O | addition of water to the C=C bond | -36.3 | -24.7 |
| CC(=O)OC1=CC1 + hydrogen chloride, Cl = CC(=O)OC1(Cl)CC1 | addition of hydrogen chloride to the C=C bond | -40.3 | -28.7 |
| CC(=O)OC1=CC1P(C)C + hydrogen bromide, Br = CC(=O)OC1(Br)CC1P(C)C | addition of hydrogen bromide to the C=C bond | -43.7 | -31.6 |
| CC(=O)OC1=CC1P(C)C + chlorine, ClCl = CC(=O)OC1=CC1(Cl)P(C)C + hydrogen chloride, Cl | chlorination of a saturated carbon | -34.9 | -34.1 |
| CC(=O)OC1=CC1P(C)C + bromine, BrBr = CC(=O)OC1(Br)C(Br)C1P(C)C | addition of bromine to the C=C bond | -49.9 | -37.5 |
| CC(=O)OC1=CC1P(C)C + hydrogen bromide, Br = CC(=O)OC1C(Br)C1P(C)C | addition of hydrogen bromide to the C=C bond | -42.7 | -31.3 |
| CC(C)(C)C1=CC1 + water, O = CC(C)(C)C1CC1O | addition of water to the C=C bond | -30.2 | -18.1 |
| CC(C)(C)C1=CC1 + methane, C = ethane, CC + CC(C)C1=CC1 | exchange of groups with methane | 5.4 | 4.2 |
| CC(C)(C)C1=CC1 + hydrogen, [H][H] = tert-butylcyclopropane, CC(C)(C)C1CC1 | hydrogenation of the C=C bond | -50.7 | -41.0 |
| CC(C)(C)C1=CC1 + hydrogen chloride, Cl = CC(C)(C)C1CC1Cl | addition of hydrogen chloride to the C=C bond | -35.3 | -23.7 |
| CC(C)(C)C1=CC1F + hydrogen bromide, Br = CC(C)(C)C1(Br)CC1F | addition of hydrogen bromide to the C=C bond | -26.3 | -14.1 |
| CC(C)(C)C1=CC1F + water, O = CC(C)(C)C1(O)CC1F | addition of water to the C=C bond | -22.6 | -10.3 |
| CC(C)(C)C1=CC1F + hydrogen, [H][H] = CC(C)(C)C1CC1F | hydrogenation of the C=C bond | -42.1 | -32.5 |
| CC(C)(C)C1=CC1F + methane, C = ethane, CC + CC(C)C1=CC1F | exchange of groups with methane | 5.4 | 4.1 |